Relaxed molecules, computed positions (Å). Atoms in the order of the SMILES, hydrogens last

CP(C)(=O)c1cccc(Cc2ccccc2)c1

atom x y z
C1 -2.44 -0.32 -2.08
P2 -2.61 1.14 -1.03
C3 -3.19 0.50 0.55
O4 -3.46 2.20 -1.61
C5 -0.92 1.68 -0.73
C6 -0.57 2.98 -1.11
C7 0.73 3.43 -0.89
C8 1.67 2.59 -0.30
C9 1.33 1.29 0.09
C10 2.38 0.42 0.76
C11 1.97 -1.02 0.91
C12 2.13 -1.92 -0.14
C13 1.70 -3.23 -0.03
C14 1.11 -3.67 1.15
C15 0.95 -2.78 2.21
C16 1.38 -1.47 2.09
C17 0.04 0.85 -0.13
H18 -1.77 -1.06 -1.63
H19 -2.05 -0.02 -3.04
H20 -3.42 -0.77 -2.22
H21 -3.25 1.32 1.25
H22 -2.52 -0.27 0.94
H23 -4.18 0.08 0.41
H24 -1.32 3.61 -1.56
H25 1.01 4.43 -1.18
H26 2.68 2.95 -0.14
H27 2.61 0.84 1.74
H28 3.30 0.48 0.17
H29 2.59 -1.58 -1.06
H30 1.84 -3.92 -0.85
H31 0.77 -4.69 1.25
H32 0.49 -3.12 3.13
H33 1.25 -0.78 2.92
H34 -0.23 -0.16 0.16

CC[C@@H]1C[C@H]1/C=C/C1CCC1

atom x y z
C1 -3.71 1.40 1.64
C2 -3.45 1.51 0.14
C3 -2.03 1.19 -0.21
C4 -1.68 0.67 -1.58
C5 -1.61 -0.26 -0.40
C6 -0.33 -0.74 0.15
C7 0.87 -0.61 -0.42
C8 2.15 -1.06 0.19
C9 3.30 -0.03 0.37
C10 4.30 -1.14 -0.01
C11 3.13 -1.89 -0.68
H12 -3.06 2.08 2.19
H13 -3.51 0.39 1.99
H14 -4.74 1.65 1.89
H15 -3.70 2.52 -0.20
H16 -4.12 0.83 -0.40
H17 -1.28 1.81 0.25
H18 -0.75 1.00 -2.02
H19 -2.49 0.52 -2.28
H20 -2.43 -0.96 -0.32
H21 -0.38 -1.22 1.13
H22 0.95 -0.14 -1.40
H23 1.96 -1.57 1.13
H24 3.25 0.73 -0.41
H25 3.40 0.45 1.34
H26 5.15 -0.87 -0.63
H27 4.66 -1.67 0.87
H28 3.09 -2.98 -0.60
H29 3.03 -1.61 -1.73

C=CCO[SiH2]CN

atom x y z
C1 -0.13 -1.34 1.90
C2 -0.15 -0.02 2.09
C3 0.63 0.96 1.27
O4 1.39 0.33 0.26
Si5 1.14 0.58 -1.34
C6 -0.36 -0.35 -1.96
N7 -1.53 0.03 -1.15
H8 0.48 -1.78 1.13
H9 -0.72 -1.99 2.53
H10 -0.76 0.41 2.87
H11 1.32 1.50 1.93
H12 -0.06 1.70 0.85
H13 0.93 2.02 -1.59
H14 2.35 0.10 -2.02
H15 -0.17 -1.43 -2.01
H16 -0.53 -0.02 -2.99
H17 -1.45 -0.37 -0.22
H18 -2.38 -0.34 -1.55

Fc1ccc([C@@H]2N[C@H]2S)cc1

atom x y z
F1 1.94 3.56 1.29
C2 1.43 2.40 0.86
C3 0.38 2.43 -0.05
C4 -0.14 1.23 -0.50
C5 0.37 0.01 -0.04
C6 -0.20 -1.28 -0.49
N7 -1.12 -1.25 -1.64
C8 -1.64 -1.59 -0.32
S9 -2.04 -3.28 0.09
C10 1.43 0.02 0.86
C11 1.97 1.22 1.32
H12 0.00 3.38 -0.39
H13 -0.95 1.22 -1.22
H14 0.47 -2.13 -0.42
H15 -1.01 -2.10 -2.18
H16 -2.28 -0.84 0.12
H17 -3.23 -3.31 -0.52
H18 1.84 -0.92 1.21
H19 2.79 1.24 2.02